**Conformers (calculated, gas phase, atoms numbered as in the SMILES, hydrogens last, ±0.1 kcal/mol)**

**COc1ccc([C@](N)(C#N)COC(F)(F)F)cc1**

conformer: shape | ΔE (kcal/mol)
1: C1-O2-C3-C4 180°; C5-C6-C7-N8 -42°; C6-C7-N8-H24 179°; C6-C7-C11-O12 -178°; C7-C11-O12-C13 178° | 0.00
2: C1-O2-C3-C4 0°; C5-C6-C7-N8 -32°; C6-C7-N8-H24 178°; C6-C7-C11-O12 -179°; C7-C11-O12-C13 -177° | 0.18
3: C1-O2-C3-C4 -180°; C5-C6-C7-N8 -38°; C6-C7-N8-H24 -171°; C6-C7-C11-O12 64°; C7-C11-O12-C13 -176° | 1.60
4: C1-O2-C3-C4 1°; C5-C6-C7-N8 145°; C6-C7-N8-H24 -175°; C6-C7-C11-O12 -59°; C7-C11-O12-C13 175° | 2.86
5: C1-O2-C3-C4 0°; C5-C6-C7-N8 -36°; C6-C7-N8-H24 -57°; C6-C7-C11-O12 -60°; C7-C11-O12-C13 172° | 2.91

**COc1ccc([C@](N)(C#N)C[S@@](C)=O)cc1**

1: C1-O2-C3-C4 180°; C5-C6-C7-N8 -38°; C6-C7-N8-H22 -61°; C6-C7-C11-S12 178°; C7-C11-S12-C13 -90°; hydrogen bond N8-H···O14 2.02 Å | 0.00
2: C1-O2-C3-C4 -179°; C5-C6-C7-N8 160°; C6-C7-N8-H22 -49°; C6-C7-C11-S12 -52°; C7-C11-S12-C13 -168°; hydrogen bond N8-H···O14 2.08 Å | 0.53
3: C1-O2-C3-C4 180°; C5-C6-C7-N8 -31°; C6-C7-N8-H22 166°; C6-C7-C11-S12 -81°; C7-C11-S12-C13 164° | 1.78
4: C1-O2-C3-C4 -180°; C5-C6-C7-N8 158°; C6-C7-N8-H22 -60°; C6-C7-C11-S12 -56°; C7-C11-S12-C13 99° | 2.12
5: C1-O2-C3-C4 -179°; C5-C6-C7-N8 -40°; C6-C7-N8-H22 -169°; C6-C7-C11-S12 -174°; C7-C11-S12-C13 102° | 3.01